Enthalpies of isomers (computed, gas phase, 298.15 K, ±1 kJ/mol)

C12H18O:

isomer	relative enthalpy (kJ/mol)
C#CC[C@@H](/C=C/C(C)(C)C)OC=C	0
C#CC[C@@H](/C=C\C(C)(C)C)OC=C	24

C17H24FNOS2:

isomer	relative enthalpy (kJ/mol)
CSC[C@@](C)(C[C@@H](OC#N)C1CCCCC1)c1sccc1F	0
CSC[C@@](C)(C[C@H](OC#N)C1CCCCC1)c1sccc1F	14

C12H16N2:

isomer	relative enthalpy (kJ/mol)
c1cnc2c(c1)CC[C@@H]1NCC[C@H]1C2	0
c1cnc2c(c1)CC[C@@H]1NCC[C@@H]1C2	7